Electron affinities of radicals, calculated (gas phase, 298.15 K, from a machine-learned potential, ±1.8 kJ/mol)

{"radical": "CC#CCC([NH])N", "anion": "CC#CCC([NH-])N", "electron_affinity_kj_per_mol": 109.8}